Reaction enthalpies from bond strengths (computed, gas phase, 298.15 K, bond dissociation enthalpies in kcal/mol, ±0.6 kcal/mol)

CC(C)(C)C(C)(C)c1ncon1 + C (methane) → CC(C)(C)C (neopentane) + CC(C)c1ncon1; broken C-C in CC(C)(C)C(C)(C)c1ncon1 70.1, C-H in C (methane) 104.7; formed C-C in CC(C)(C)C (neopentane) 87.6, C-H in CC(C)c1ncon1 87.7; ΔH 174.8 - 175.3 = -0.5 kcal/mol

C=Cc1cc(Cc2ccccc2)[nH]n1 + CCl (chloromethane) → C (methane) + C=Cc1cc(Cc2cccc(Cl)c2)[nH]n1; broken H-C in C=Cc1cc(Cc2ccccc2)[nH]n1 112.7, C-Cl in CCl (chloromethane) 83.6; formed H-C in C (methane) 104.7, C-Cl in C=Cc1cc(Cc2cccc(Cl)c2)[nH]n1 96.7; ΔH 196.3 - 201.4 = -5.1 kcal/mol

C#CCCC(O)CC(=O)O + S (hydrogen sulfide) → C#CCS + CC(O)CC(=O)O; broken C-C in C#CCCC(O)CC(=O)O 80.5, S-H in S (hydrogen sulfide) 90.9; formed C-S in C#CCS 61.5, C-H in CC(O)CC(=O)O 103.0; ΔH 171.4 - 164.5 = 6.9 kcal/mol